Conformers, computed (gas phase, atoms numbered as in the SMILES, hydrogens last, ±0.1 kcal/mol):

**C=C([C@H](C(=O)c1ccccc1)C1(OCC)CC1)[Si](C)(C)C**

conformer: shape, energy above the lowest (kcal/mol)
1: C1-C2-C3-C4 18°; C2-C3-C4-O5 -104°; C3-C4-C6-C7 -4°; C2-C3-C12-O13 31°; C3-C12-O13-C14 77°, 0.00
2: C1-C2-C3-C4 -134°; C2-C3-C4-O5 -127°; C3-C4-C6-C7 -167°; C2-C3-C12-O13 53°; C3-C12-O13-C14 110°, 1.20
3: C1-C2-C3-C4 -99°; C2-C3-C4-O5 -49°; C3-C4-C6-C7 17°; C2-C3-C12-O13 -53°; C3-C12-O13-C14 -67°, 1.22
4: C1-C2-C3-C4 34°; C2-C3-C4-O5 -114°; C3-C4-C6-C7 6°; C2-C3-C12-O13 55°; C3-C12-O13-C14 -98°, 2.72

**CO[C@H](O)/C=C/B(O)O**

1: C1-O2-C3-O4 -66°; O2-C3-O4-H14 -66°; O2-C3-C5-C6 143°; C5-C6-B7-O8 3°; C6-B7-O8-H17 -180°, 0.00
2: C1-O2-C3-O4 -65°; O2-C3-O4-H14 -68°; O2-C3-C5-C6 142°; C5-C6-B7-O8 10°; C6-B7-O8-H17 3°, 0.12
3: C1-O2-C3-O4 67°; O2-C3-O4-H14 60°; O2-C3-C5-C6 131°; C5-C6-B7-O8 -180°; C6-B7-O8-H17 0°, 0.83

**CO[C@H](O)/C=C\B(O)O**

1: C1-O2-C3-O4 64°; O2-C3-O4-H14 63°; O2-C3-C5-C6 -62°; C5-C6-B7-O8 22°; C6-B7-O8-H17 4°; hydrogen bond O8-H···O2 1.81 Å, 0.00
2: C1-O2-C3-O4 -161°; O2-C3-O4-H14 -69°; O2-C3-C5-C6 -176°; C5-C6-B7-O8 156°; C6-B7-O8-H17 179°; hydrogen bond O9-H···O4 1.86 Å, 2.72
3: C1-O2-C3-O4 61°; O2-C3-O4-H14 58°; O2-C3-C5-C6 177°; C5-C6-B7-O8 156°; C6-B7-O8-H17 -1°; hydrogen bond O9-H···O4 1.81 Å, 4.89

**CC(=O)Oc1cccc2ccc(O)cc12**

1: C1-C2-O4-C5 180°; C2-O4-C5-C6 -78°; C11-C12-O13-H24 -180°, 0.00
2: C1-C2-O4-C5 -179°; C2-O4-C5-C6 -79°; C11-C12-O13-H24 0°, 0.57
3: C1-C2-O4-C5 5°; C2-O4-C5-C6 -96°; C11-C12-O13-H24 -180°, 2.34
4: C1-C2-O4-C5 3°; C2-O4-C5-C6 -96°; C11-C12-O13-H24 -2°, 3.47

**O=C(Nc1cscn1)c1ccccc1**

1: O1-C2-N3-C4 0°; C2-N3-C4-C5 -3°; O1-C2-C9-C10 157°, 0.00
2: O1-C2-N3-C4 -154°; C2-N3-C4-C5 8°; O1-C2-C9-C10 41°, 5.93

**CONc1cc[nH]c1/C=N\O**

1: C1-O2-N3-C4 -97°; O2-N3-C4-C5 -64°; N7-C8-C9-N10 2°; C9-N10-O11-H20 -179°; hydrogen bond N7-H···O11 2.07 Å, 0.00
2: C1-O2-N3-C4 -145°; O2-N3-C4-C5 -130°; N7-C8-C9-N10 -1°; C9-N10-O11-H20 -180°; hydrogen bond N7-H···O11 2.04 Å, 1.12
3: C1-O2-N3-C4 -121°; O2-N3-C4-C5 32°; N7-C8-C9-N10 -156°; C9-N10-O11-H20 179°; hydrogen bond N3-H···O11 1.94 Å, 4.07